Geometry, calculated (isolated molecules, Å, at the energy minimum)

**C=Cc1cc(C(=O)O)cc(C(F)(F)F)n1, C9H6F3NO2**

Rotational constants (GHz): 0.707, 0.457, 0.292

21
C=Cc1cc(C(=O)O)cc(C(F)(F)F)n1
C -3.0482 0.5645 1.8518
C -1.8709 1.1446 1.6070
C -0.8117 0.5982 0.7495
C -0.9582 -0.5812 0.0089
C 0.0989 -1.0286 -0.7613
C -0.0763 -2.2889 -1.5366
O -1.0879 -2.9395 -1.5499
O 1.0273 -2.6257 -2.2256
C 1.2851 -0.2952 -0.7942
C 1.3249 0.8609 -0.0356
C 2.5610 1.7298 0.0001
F 3.5063 1.2635 -0.8234
F 2.2879 2.9799 -0.3686
F 3.0849 1.7751 1.2255
N 0.3223 1.3072 0.7177
H -3.7673 1.0387 2.5020
H -3.3274 -0.3884 1.4247
H -1.6216 2.0940 2.0615
H -1.8762 -1.1494 0.0211
H 0.8191 -3.4464 -2.6896
H 2.1280 -0.6130 -1.3851

**CP(C)NC(=O)NCC(=O)O, C5H11N2O3P**

Rotational constants (GHz): 2.185, 0.413, 0.401

22
CP(C)NC(=O)NCC(=O)O
C -1.9813 -0.3007 2.5232
P -0.4079 -0.6227 1.6548
C 0.7635 -0.0635 2.9383
N -0.3639 0.7158 0.5850
C -0.1349 0.6768 -0.7701
O -0.1450 1.7085 -1.4437
N 0.1090 -0.5330 -1.3210
C 0.1991 -0.6959 -2.7589
C 1.5269 -0.2339 -3.3544
O 2.2266 -0.9639 -4.0029
O 1.8419 1.0410 -3.1273
H -2.0769 -0.9991 3.3545
H -2.0264 0.7173 2.9124
H -2.8133 -0.4617 1.8410
H 1.7751 -0.0714 2.5379
H 0.7211 -0.7543 3.7804
H 0.5240 0.9393 3.2946
H -0.4830 1.6652 0.9083
H 0.1326 -1.3431 -0.7257
H -0.6061 -0.1347 -3.2358
H 0.0874 -1.7487 -2.9937
H 1.1315 1.4629 -2.5969

**CC(=O)Oc1nc(C(C)C)c[nH]1, C8H12N2O2**

Rotational constants (GHz): 2.925, 0.436, 0.393

24
CC(=O)Oc1nc(C(C)C)c[nH]1
C -3.6677 -2.8090 -1.1899
C -3.0716 -1.5124 -0.7437
O -3.6726 -0.4835 -0.5741
O -1.7386 -1.6617 -0.5494
C -0.9516 -0.6251 -0.1320
N 0.3262 -0.7853 0.0335
C 0.7786 0.4527 0.4629
C 2.2294 0.6736 0.7463
C 3.0557 0.4654 -0.5215
C 2.4800 2.0515 1.3424
C -0.2655 1.3308 0.5394
N -1.3872 0.6207 0.1510
H -3.1719 -3.1471 -2.0969
H -4.7280 -2.6730 -1.3660
H -3.5054 -3.5640 -0.4238
H 2.5331 -0.0840 1.4740
H 2.7979 1.2213 -1.2650
H 4.1208 0.5481 -0.3044
H 2.8600 -0.5150 -0.9506
H 1.9177 2.1970 2.2645
H 2.1901 2.8337 0.6386
H 3.5381 2.1823 1.5652
H -0.3250 2.3631 0.8287
H -2.3424 0.9200 0.0708

**CC(=O)c1cccc(/N=N/[C@H]2OCC[C@]3(C=O)NCC[C@H]23)c1, C16H19N3O3**

Rotational constants (GHz): 0.564, 0.136, 0.128

41
CC(=O)c1cccc(/N=N/[C@H]2OCC[C@]3(C=O)NCC[C@H]23)c1
C 3.2754 4.1749 1.6288
C 4.2013 2.9891 1.5451
O 5.3134 3.0237 2.0301
C 3.7178 1.7550 0.8498
C 4.5655 0.6488 0.7860
C 4.1528 -0.5177 0.1523
C 2.8873 -0.6002 -0.4135
C 2.0404 0.5047 -0.3472
N 0.7252 0.5308 -0.9024
N 0.2609 -0.5889 -1.1794
C -1.1024 -0.4870 -1.7353
O -1.3787 -1.6470 -2.4654
C -1.4312 -2.8179 -1.6535
C -2.5451 -2.7243 -0.6280
C -2.4282 -1.4771 0.2621
C -1.3601 -1.6841 1.3125
O -1.4826 -1.3350 2.4628
N -3.7066 -1.1716 0.8923
C -4.3614 -0.0768 0.1482
C -3.4891 0.1702 -1.0854
C -2.0986 -0.2373 -0.6078
C 2.4544 1.6807 0.2665
H 3.0103 4.5230 0.6305
H 3.7743 4.9698 2.1729
H 2.3514 3.9025 2.1387
H 5.5451 0.7262 1.2352
H 4.8207 -1.3656 0.0986
H 2.5505 -1.4974 -0.9113
H -1.1262 0.3387 -2.4468
H -1.6087 -3.6393 -2.3431
H -0.4593 -2.9754 -1.1805
H -3.5048 -2.6750 -1.1414
H -2.5650 -3.6205 -0.0039
H -0.4321 -2.1728 0.9708
H -3.5313 -0.9036 1.8520
H -5.3779 -0.3538 -0.1273
H -4.4166 0.8248 0.7612
H -3.5225 1.2048 -1.4223
H -3.7943 -0.4659 -1.9160
H -1.6933 0.5503 0.0333
H 1.7693 2.5165 0.2807

**CC(=O)c1cccc(/N=N/[C@H]2OCC[C@]3(C=O)NCC[C@@H]23)c1, C16H19N3O3**

Rotational constants (GHz): 0.485, 0.183, 0.165

41
CC(=O)c1cccc(/N=N/[C@H]2OCC[C@]3(C=O)NCC[C@@H]23)c1
C -3.4550 0.6280 -2.1033
C -2.7292 1.6809 -2.8974
O -3.1829 2.1208 -3.9344
C -1.4199 2.1912 -2.3747
C -0.7599 3.2023 -3.0844
C 0.4571 3.6911 -2.6371
C 1.0320 3.1715 -1.4793
C 0.3746 2.1731 -0.7733
N 1.0447 1.6829 0.3915
N 0.3867 0.8390 1.0263
C 1.1174 0.2696 2.1568
O 0.2458 0.1214 3.2492
C -0.8448 -0.7857 3.0371
C -0.3985 -2.1817 2.6045
C 0.4964 -2.0383 1.3911
C -0.2956 -1.6033 0.1632
O -1.4947 -1.7231 0.0456
N 1.2590 -3.2259 0.9920
C 2.4756 -2.7770 0.2687
C 2.6378 -1.2785 0.6114
C 1.6438 -1.0969 1.7513
C -0.8543 1.6785 -1.2149
H -4.3515 0.3406 -2.6424
H -3.7283 1.0224 -1.1238
H -2.8260 -0.2452 -1.9293
H -1.2225 3.5830 -3.9835
H 0.9632 4.4714 -3.1868
H 1.9843 3.5273 -1.1120
H 1.9107 0.9463 2.4735
H -1.5265 -0.3693 2.2949
H -1.3567 -0.8258 3.9948
H 0.1708 -2.6692 3.3960
H -1.2824 -2.7797 2.3831
H 0.3129 -1.2743 -0.6985
H 0.7088 -3.8841 0.4567
H 3.3281 -3.3567 0.6193
H 2.3944 -2.9236 -0.8094
H 3.6548 -1.0346 0.9093
H 2.3880 -0.6493 -0.2421
H 2.0835 -1.5180 2.6592
H -1.3418 0.8990 -0.6486

**CC(=O)c1cccc(/N=N/[C@H]2OCC[C@@]3(C=O)NCC[C@H]23)c1, C16H19N3O3**

Rotational constants (GHz): 0.603, 0.127, 0.120

41
CC(=O)c1cccc(/N=N/[C@H]2OCC[C@@]3(C=O)NCC[C@H]23)c1
C -3.6050 2.3885 2.9113
C -4.3615 1.0891 2.8134
O -5.3355 0.8750 3.5065
C -3.8868 0.0585 1.8369
C -4.6169 -1.1310 1.7172
C -4.2188 -2.1082 0.8203
C -3.0848 -1.9094 0.0358
C -2.3530 -0.7369 0.1646
N -1.2006 -0.6349 -0.6750
N -0.4967 0.3683 -0.4577
C 0.6934 0.3739 -1.3007
O 0.9186 1.7370 -1.6125
C 2.1025 1.9474 -2.3658
C 3.3647 1.5092 -1.6184
C 3.1906 0.0500 -1.2385
C 3.3259 -0.7829 -2.5109
O 2.4591 -1.4332 -3.0397
N 4.1865 -0.5276 -0.3388
C 3.5030 -1.6982 0.2785
C 1.9729 -1.5486 0.0327
C 1.8732 -0.1217 -0.4869
C -2.7516 0.2557 1.0603
H -3.5914 2.8966 1.9472
H -2.5700 2.2069 3.2005
H -4.0876 3.0171 3.6523
H -5.4922 -1.2594 2.3374
H -4.7862 -3.0229 0.7269
H -2.7506 -2.6516 -0.6754
H 0.5278 -0.2210 -2.2012
H 2.0320 1.4159 -3.3219
H 2.1309 3.0138 -2.5736
H 4.2441 1.6661 -2.2470
H 3.4821 2.1056 -0.7109
H 4.3532 -0.7540 -2.9193
H 4.4102 0.1528 0.3768
H 3.7461 -1.7378 1.3380
H 3.8774 -2.6119 -0.1799
H 1.6274 -2.2581 -0.7165
H 1.3948 -1.7020 0.9411
H 1.9355 0.5653 0.3651
H -2.1629 1.1583 1.1280